## Isomers (calculated, isolated molecules, 298.15 K)

### C5H7FO3 (±0.19 kcal/mol)

isomer: ΔH relative to the lowest isomer listed (kcal/mol)
CO[C@H]1C[C@@H](F)OC1=O: 1.3
CO[C@H]1C[C@H](F)OC1=O: 0.0

### C12H15N5O2S (±0.3 kcal/mol)

O=C[C@H]1SCC[C@@H]1NC(=O)N1CCc2nncnc2C1: 1.0
O=C[C@H]1SCC[C@H]1NC(=O)N1CCc2nncnc2C1: 0.0

### C8H15ClS (±0.2 kcal/mol)

CS[C@@H]1CC[C@H](CCl)CC1: 0.5
CS[C@@H]1CC[C@@H](CCl)CC1: 0.0

### C9H15NO2Si (±0.6 kcal/mol)

C[Si](C)(C)[C@H]1CCc2oncc2O1: 53.0
C[Si](C)(C)c1cccc(NO)c1O: 40.5
CC(=O)Cc1cc([Si](C)(C)C)no1: 37.1
CC(=O)Cc1cc([Si](C)(C)C)on1: 36.3
C[Si](C)(C)[C@H]1Cc2ocnc2CO1: 28.8
C[Si](C)(C)C(=O)CCC(=O)CC#N: 21.8
CC(=O)Oc1ccc([Si](C)(C)C)[nH]1: 4.5
COC(=O)c1ccc([Si](C)(C)C)[nH]1: 0.0